## Geometry and vibrations (computed, gas phase, Å, at the energy minimum)

### NCON[C@]12CN[C@H](C(=O)O)[C@H](C(=O)O)[C@@]1(O)[C@H]2N, C9H16N4O6

Harmonic vibrations (cm^-1): 32, 55, 63, 67, 95, 103, 111, 132, 156, 166, 193, 234, 248, 281, 289, 310, 314, 318, 351, 390, 413, 439, 470, 485, 518, 534, 555, 567, 573, 588, 616, 626, 662, 707, 736, 778, 792, 815, 831, 841, 870, 877, 924, 940, 954, 969, 974, 994, 1015, 1030, 1080, 1096, 1124, 1152, 1160, 1174, 1184, 1232, 1252, 1259, 1270, 1283, 1288, 1298, 1314, 1331, 1347, 1361, 1393, 1396, 1404, 1408, 1429, 1436, 1477, 1494, 1501, 1516, 1527, 1661, 1670, 1794, 1826, 3030, 3055, 3061, 3080, 3100, 3102, 3127, 3454, 3504, 3515, 3524, 3562, 3587, 3616, 3713, 3770
Zero-point energy: 747.3 kJ/mol
Entropy at 298.15 K (vibrations below 60 cm^-1 counted as 60): 576.4 J/(mol K)
Rotational constants (GHz): 0.605, 0.310, 0.259

35
NCON[C@]12CN[C@H](C(=O)O)[C@H](C(=O)O)[C@@]1(O)[C@H]2N C9H16N4O6
N -2.24 -0.98 3.88
C -1.02 -1.29 3.23
O -0.64 -0.41 2.17
N -1.56 -0.59 1.08
C -0.79 -0.62 -0.14
C 0.32 -1.63 -0.19
N 1.60 -1.00 0.19
C 1.95 0.25 -0.49
C 2.12 1.41 0.51
O 2.46 2.50 0.14
O 1.89 1.10 1.77
C 0.89 0.64 -1.53
C 1.20 1.91 -2.27
O 0.45 2.85 -2.38
O 2.38 1.86 -2.89
C -0.47 0.66 -0.87
O -0.85 1.82 -0.20
C -1.56 -0.25 -1.39
N -1.36 -1.00 -2.59
H -2.24 -0.03 4.24
H -3.02 -1.09 3.25
H -0.19 -1.21 3.93
H -1.08 -2.30 2.83
H -2.09 0.28 1.07
H 0.36 -2.08 -1.18
H 0.12 -2.42 0.54
H 2.35 -1.67 0.10
H 2.91 0.16 -1.00
H 1.55 0.18 1.76
H 0.87 -0.15 -2.29
H 2.53 2.72 -3.30
H -0.72 2.55 -0.83
H -2.55 0.14 -1.17
H -1.66 -0.46 -3.39
H -1.90 -1.85 -2.57

### NCON[C@]12CN[C@H](C(=O)O)[C@@H](C(=O)O)[C@@]1(O)[C@H]2N, C9H16N4O6

Harmonic vibrations (cm^-1): 30, 42, 46, 61, 80, 95, 118, 136, 163, 168, 198, 226, 241, 254, 297, 332, 346, 355, 388, 400, 424, 431, 450, 457, 483, 514, 545, 560, 567, 620, 631, 678, 692, 710, 718, 794, 809, 824, 832, 848, 879, 881, 922, 948, 951, 970, 991, 993, 1035, 1059, 1095, 1110, 1151, 1154, 1170, 1181, 1198, 1202, 1218, 1255, 1266, 1282, 1284, 1292, 1326, 1331, 1351, 1374, 1388, 1394, 1397, 1407, 1409, 1426, 1469, 1498, 1501, 1518, 1540, 1653, 1672, 1787, 1844, 3030, 3039, 3062, 3081, 3092, 3120, 3128, 3494, 3498, 3524, 3532, 3552, 3575, 3616, 3766, 3786
Zero-point energy: 749.1 kJ/mol
Entropy at 298.15 K (vibrations below 60 cm^-1 counted as 60): 578.2 J/(mol K)
Rotational constants (GHz): 0.545, 0.281, 0.227

35
NCON[C@]12CN[C@H](C(=O)O)[C@@H](C(=O)O)[C@@]1(O)[C@H]2N C9H16N4O6
N 2.84 -3.79 -0.91
C 2.77 -2.84 0.15
O 2.57 -1.48 -0.24
N 1.25 -1.37 -0.81
C 0.57 -0.31 -0.13
C -0.09 -0.76 1.15
N -1.02 0.19 1.75
C -2.02 0.67 0.80
C -3.06 -0.43 0.58
O -3.71 -0.56 -0.42
O -3.22 -1.21 1.65
C -1.50 1.21 -0.55
C -1.51 2.71 -0.70
O -0.72 3.32 -1.38
O -2.53 3.31 -0.06
C -0.14 0.69 -0.98
O -0.02 0.52 -2.37
C 1.11 1.10 -0.26
N 1.04 2.03 0.84
H 1.96 -3.83 -1.41
H 3.57 -3.55 -1.57
H 3.72 -2.82 0.68
H 1.97 -3.14 0.82
H 1.41 -1.08 -1.77
H -0.62 -1.69 0.93
H 0.68 -0.99 1.90
H -0.50 0.99 2.08
H -2.57 1.47 1.29
H -2.52 -0.94 2.28
H -2.22 0.85 -1.30
H -2.48 4.24 -0.28
H 0.06 1.41 -2.74
H 1.97 1.16 -0.93
H 1.06 2.98 0.48
H 1.85 1.92 1.43

### NCOc1cc(C(F)(F)F)cnc1O, C7H7F3N2O2

Harmonic vibrations (cm^-1): 20, 59, 83, 100, 148, 183, 235, 278, 304, 313, 361, 409, 428, 463, 492, 540, 549, 559, 574, 614, 639, 671, 747, 783, 799, 812, 901, 927, 938, 953, 997, 1114, 1152, 1159, 1169, 1213, 1249, 1275, 1308, 1329, 1367, 1392, 1402, 1427, 1479, 1526, 1541, 1650, 1662, 1682, 3076, 3158, 3208, 3221, 3540, 3629, 3780
Zero-point energy: 392.3 kJ/mol
Entropy at 298.15 K (vibrations below 60 cm^-1 counted as 60): 463.6 J/(mol K)
Rotational constants (GHz): 0.991, 0.477, 0.351

21
NCOc1cc(C(F)(F)F)cnc1O C7H7F3N2O2
N 0.13 -2.38 -1.94
C 1.06 -2.30 -0.87
O 0.50 -1.97 0.41
C 0.11 -0.70 0.60
C 0.29 0.36 -0.25
C -0.17 1.63 0.12
C 0.03 2.78 -0.81
F -0.48 3.92 -0.34
F 1.34 3.00 -1.04
F -0.53 2.55 -2.01
C -0.81 1.79 1.33
N -1.00 0.76 2.18
C -0.56 -0.43 1.82
O -0.75 -1.46 2.66
H -0.32 -1.50 -2.15
H -0.59 -3.07 -1.76
H 1.50 -3.28 -0.71
H 1.84 -1.59 -1.12
H 0.80 0.25 -1.20
H -1.19 2.75 1.65
H -1.21 -1.09 3.43

### NCOc1ccc(B(O)OCO)cc1, C8H12BNO4

Harmonic vibrations (cm^-1): 26, 36, 68, 85, 124, 132, 144, 171, 240, 265, 288, 374, 378, 405, 413, 461, 499, 499, 519, 554, 638, 642, 667, 721, 750, 809, 818, 854, 881, 943, 946, 962, 996, 1007, 1030, 1058, 1080, 1117, 1131, 1135, 1193, 1207, 1258, 1275, 1287, 1320, 1342, 1352, 1380, 1401, 1423, 1434, 1446, 1484, 1531, 1538, 1557, 1614, 1657, 1681, 3042, 3046, 3097, 3142, 3153, 3192, 3208, 3220, 3530, 3619, 3817, 3892
Zero-point energy: 551.5 kJ/mol
Entropy at 298.15 K (vibrations below 60 cm^-1 counted as 60): 492.3 J/(mol K)
Rotational constants (GHz): 2.778, 0.236, 0.221

26
NCOc1ccc(B(O)OCO)cc1 C8H12BNO4
N -3.96 -0.88 3.61
C -3.29 -0.54 2.40
O -1.87 -0.62 2.56
C -1.10 -0.34 1.49
C -1.59 0.04 0.24
C -0.70 0.31 -0.79
C 0.68 0.21 -0.63
B 1.69 0.51 -1.78
O 1.32 1.00 -3.01
O 3.01 0.29 -1.56
C 3.94 0.60 -2.59
O 3.78 -0.19 -3.72
C 1.15 -0.18 0.64
C 0.28 -0.44 1.68
H -3.73 -1.82 3.89
H -3.69 -0.25 4.36
H -3.60 -1.22 1.61
H -3.55 0.49 2.12
H -2.65 0.13 0.06
H -1.12 0.59 -1.75
H 0.39 1.18 -3.08
H 4.93 0.38 -2.19
H 3.85 1.66 -2.83
H 2.96 0.10 -4.15
H 2.22 -0.27 0.79
H 0.65 -0.74 2.65

### NCOc1ccnc(C(N)=O)c1, C7H9N3O2

Harmonic vibrations (cm^-1): 54, 76, 92, 151, 184, 226, 267, 303, 350, 391, 400, 436, 493, 527, 568, 602, 618, 659, 732, 740, 792, 804, 859, 901, 913, 952, 990, 997, 1016, 1096, 1108, 1147, 1166, 1267, 1271, 1315, 1326, 1383, 1394, 1422, 1474, 1519, 1524, 1597, 1613, 1646, 1681, 1762, 3087, 3158, 3183, 3218, 3228, 3543, 3596, 3634, 3747
Zero-point energy: 437.8 kJ/mol
Entropy at 298.15 K (vibrations below 60 cm^-1 counted as 60): 432.3 J/(mol K)
Rotational constants (GHz): 1.511, 0.654, 0.473

21
NCOc1ccnc(C(N)=O)c1 C7H9N3O2
N 2.28 2.30 0.06
C 2.18 1.47 1.20
O 2.15 0.05 0.94
C 1.02 -0.48 0.44
C 1.04 -1.84 0.14
C -0.10 -2.43 -0.37
N -1.24 -1.77 -0.60
C -1.24 -0.47 -0.31
C -2.51 0.30 -0.57
N -3.52 -0.46 -1.04
O -2.58 1.50 -0.37
C -0.16 0.23 0.21
H 3.10 2.10 -0.49
H 1.46 2.26 -0.53
H 1.29 1.73 1.78
H 3.06 1.59 1.82
H 1.94 -2.41 0.31
H -0.11 -3.49 -0.60
H -4.40 -0.02 -1.25
H -3.37 -1.44 -1.19
H -0.29 1.28 0.41

### NCOc1cnccc1OC(=O)c1cnncn1, C10H9N5O3

Harmonic vibrations (cm^-1): 25, 31, 52, 59, 95, 105, 148, 153, 203, 219, 290, 301, 322, 356, 383, 426, 448, 466, 491, 547, 558, 603, 625, 662, 731, 736, 772, 783, 818, 829, 837, 865, 904, 919, 942, 948, 969, 977, 990, 1001, 1064, 1067, 1122, 1148, 1170, 1196, 1224, 1262, 1266, 1279, 1299, 1321, 1323, 1360, 1396, 1418, 1453, 1473, 1527, 1538, 1568, 1599, 1619, 1645, 1685, 1797, 3085, 3155, 3180, 3190, 3214, 3217, 3224, 3529, 3616
Zero-point energy: 519.3 kJ/mol
Entropy at 298.15 K (vibrations below 60 cm^-1 counted as 60): 522.2 J/(mol K)
Rotational constants (GHz): 0.884, 0.249, 0.213

27
NCOc1cnccc1OC(=O)c1cnncn1 C10H9N5O3
N 3.22 -0.10 0.32
C 2.66 1.19 0.13
O 1.26 1.21 -0.25
C 0.94 0.57 -1.40
C 1.75 0.47 -2.53
N 1.37 -0.13 -3.66
C 0.15 -0.66 -3.71
C -0.74 -0.63 -2.64
C -0.33 -0.02 -1.48
O -1.21 0.07 -0.41
C -0.84 -0.55 0.72
O 0.13 -1.25 0.86
C -1.82 -0.30 1.83
C -1.57 -0.86 3.09
N -2.40 -0.68 4.10
N -3.49 0.06 3.90
C -3.68 0.57 2.69
N -2.89 0.43 1.62
H 2.65 -0.66 0.93
H 3.34 -0.60 -0.55
H 2.65 1.74 1.07
H 3.24 1.75 -0.60
H 2.74 0.89 -2.52
H -0.13 -1.13 -4.64
H -1.72 -1.07 -2.70
H -0.69 -1.47 3.27
H -4.58 1.16 2.57